Calculated forces (±0.2 kcal/mol/Å), one bond to hydrogen stretched or pressed. Atoms in the order of the SMILES, hydrogens last

molecule        bond    relaxed length (Å)  length (Å)  force on H, away from its neighbour (kcal/mol/Å)  energy above the relaxed shape (kcal/mol)
N#C[C@H](Br)CO  O6–H10  0.961               1.154       -118.1                                            14.2